**Bond strengths, calculated (isolated molecules, 298.15 K, some bonds left out, ±0.02 eV)**

**C=CCC(=NO)C1CO1**

bond	radicals formed	bond dissociation enthalpy (eV)
N-O	C=CCC(=[N])C1CO1 + [OH] (hydroxyl radical)	2.698
C-H	C=C[CH]C(=NO)C1CO1 + [H] (hydrogen atom)	3.519
O-H	C=CCC(=N[O])C1CO1 + [H] (hydrogen atom)	3.626
C-C	[CH2]C=C (allyl radical) + ON=[C]C1CO1	3.637
C-C	[CH]=C (vinyl radical) + [CH2]C(=NO)C1CO1	3.764
C-H	C=CCC(=NO)[C]1CO1 + [H] (hydrogen atom)	4.092
C-C	C=CC[C]=NO + [CH]1CO1	4.414
C-H	C=CCC(=NO)C1[CH]O1 + [H] (hydrogen atom)	4.515
C-H	C=[C]CC(=NO)C1CO1 + [H] (hydrogen atom)	4.725
C-H	[CH]=CCC(=NO)C1CO1 + [H] (hydrogen atom)	4.770

**C=CCC(=NO)c1ccc(C(F)(F)F)cc1**

bond	radicals formed	bond dissociation enthalpy (eV)
N-O	C=CCC(=[N])c1ccc(C(F)(F)F)cc1 + [OH] (hydroxyl radical)	2.753
C-H	C=C[CH]C(=NO)c1ccc(C(F)(F)F)cc1 + [H] (hydrogen atom)	3.430
O-H	C=CCC(=N[O])c1ccc(C(F)(F)F)cc1 + [H] (hydrogen atom)	3.637
C-C	[CH]=C (vinyl radical) + [CH2]C(=NO)c1ccc(C(F)(F)F)cc1	3.816
C-H	C=[C]CC(=NO)c1ccc(C(F)(F)F)cc1 + [H] (hydrogen atom)	4.686
C-C	C=CCC(=NO)c1cc[c]cc1 + F[C](F)F	4.799
C-C	C=CC[C]=NO + FC(F)(F)c1cc[c]cc1	4.814
C-H	[CH]=CCC(=NO)c1ccc(C(F)(F)F)cc1 + [H] (hydrogen atom)	4.847
C-H	C=CCC(=NO)c1[c]cc(C(F)(F)F)cc1 + [H] (hydrogen atom)	4.879
C-H	C=CCC(=NO)c1c[c]c(C(F)(F)F)cc1 + [H] (hydrogen atom)	4.942
C-F	C=CCC(=NO)c1ccc([C](F)F)cc1 + [F] (fluorine atom)	5.108

**C=CCC(C#N)=NO**

bond	radicals formed	bond dissociation enthalpy (eV)
N-O	C=CCC(=[N])C#N + [OH] (hydroxyl radical)	2.816
C-H	C=C[CH]C(C#N)=NO + [H] (hydrogen atom)	3.319
C-C	[CH2]C=C (allyl radical) + N#C[C]=NO	3.558
O-H	C=CCC(C#N)=N[O] + [H] (hydrogen atom)	3.674
C-C	[CH]=C (vinyl radical) + [CH2]C(C#N)=NO	3.771
C-H	C=[C]CC(C#N)=NO + [H] (hydrogen atom)	4.733
C-H	[CH]=CCC(C#N)=NO + [H] (hydrogen atom)	4.843
C-C	C=CC[C]=NO + [C]#N	5.302

**C=CCC(C)=NO**

bond	radicals formed	bond dissociation enthalpy (eV)
N-O	C=CCC(C)=[N] + [OH] (hydroxyl radical)	2.693
C-H	C=C[CH]C(C)=NO + [H] (hydrogen atom)	3.384
C-C	[CH2]C=C (allyl radical) + C[C]=NO	3.544
O-H	C=CCC(C)=N[O] + [H] (hydrogen atom)	3.705
C-C	[CH]=C (vinyl radical) + [CH2]C(C)=NO	3.782
C-H	[CH2]C(CC=C)=NO + [H] (hydrogen atom)	3.892
C-C	C=CC[C]=NO + [CH3] (methyl radical)	4.253
C-H	C=[C]CC(C)=NO + [H] (hydrogen atom)	4.707
C-H	[CH]=CCC(C)=NO + [H] (hydrogen atom)	4.823

**C=CCC(CBr)=NO**

bond	radicals formed	bond dissociation enthalpy (eV)
C-Br	[CH2]C(CC=C)=NO + [Br] (bromine atom)	2.502
N-O	C=CCC(=[N])CBr + [OH] (hydroxyl radical)	2.724
C-H	C=C[CH]C(CBr)=NO + [H] (hydrogen atom)	3.438
O-H	C=CCC(CBr)=N[O] + [H] (hydrogen atom)	3.683
C-C	[CH2]C=C (allyl radical) + ON=[C]CBr	3.684
C-H	C=CCC([CH]Br)=NO + [H] (hydrogen atom)	3.840
C-C	[CH]=C (vinyl radical) + [CH2]C(CBr)=NO	3.853
C-C	C=CC[C]=NO + [CH2]Br	4.184
C-H	C=[C]CC(CBr)=NO + [H] (hydrogen atom)	4.708
C-H	[CH]=CCC(CBr)=NO + [H] (hydrogen atom)	4.829

**C=CCC(CC1CO1)=NO**

bond	radicals formed	bond dissociation enthalpy (eV)
N-O	C=CCC(=[N])CC1CO1 + [OH] (hydroxyl radical)	2.684
C-H	C=C[CH]C(CC1CO1)=NO + [H] (hydrogen atom)	3.448
C-C	[CH2]C=C (allyl radical) + ON=[C]CC1CO1	3.592
C-C	[CH2]C(CC=C)=NO + [CH]1CO1	3.646
O-H	C=CCC(CC1CO1)=N[O] + [H] (hydrogen atom)	3.689
C-C	[CH]=C (vinyl radical) + [CH2]C(CC1CO1)=NO	3.831
C-H	C=CCC([CH]C1CO1)=NO + [H] (hydrogen atom)	3.876
C-C	C=CC[C]=NO + [CH2]C1CO1	4.136
C-H	C=CCC(C[C]1CO1)=NO + [H] (hydrogen atom)	4.434
C-H	C=CCC(CC1[CH]O1)=NO + [H] (hydrogen atom)	4.499
C-H	C=[C]CC(CC1CO1)=NO + [H] (hydrogen atom)	4.705
C-H	[CH]=CCC(CC1CO1)=NO + [H] (hydrogen atom)	4.833

**C=CCC(CCC)=NO**

bond	radicals formed	bond dissociation enthalpy (eV)
N-O	C=CCC(=[N])CCC + [OH] (hydroxyl radical)	2.683
C-C	[CH2]C(CC=C)=NO + [CH2]C (ethyl radical)	3.317
C-H	C=C[CH]C(CCC)=NO + [H] (hydrogen atom)	3.447
C-C	[CH2]C=C (allyl radical) + CCC[C]=NO	3.536
O-H	C=CCC(CCC)=N[O] + [H] (hydrogen atom)	3.681
C-H	C=CCC([CH]CC)=NO + [H] (hydrogen atom)	3.785
C-C	[CH]=C (vinyl radical) + [CH2]C(CCC)=NO	3.806
C-C	[CH2]CC(CC=C)=NO + [CH3] (methyl radical)	3.907
C-C	C=CC[C]=NO + [CH2]CC	4.215
C-H	C=CCC(C[CH]C)=NO + [H] (hydrogen atom)	4.288
C-H	[CH2]CCC(CC=C)=NO + [H] (hydrogen atom)	4.412
C-H	C=[C]CC(CCC)=NO + [H] (hydrogen atom)	4.709
C-H	[CH]=CCC(CCC)=NO + [H] (hydrogen atom)	4.832

**C=CCC(CCO)=NO**

bond	radicals formed	bond dissociation enthalpy (eV)
N-O	C=CCC(=[N])CCO + [OH] (hydroxyl radical)	2.672
C-C	[CH2]C(CC=C)=NO + [CH2]O	3.277
C-C	[CH2]C=C (allyl radical) + OCC[C]=NO	3.527
C-H	C=C[CH]C(CCO)=NO + [H] (hydrogen atom)	3.571
O-H	C=CCC(CCO)=N[O] + [H] (hydrogen atom)	3.751
C-C	[CH]=C (vinyl radical) + [CH2]C(CCO)=NO	3.836
C-H	C=CCC([CH]CO)=NO + [H] (hydrogen atom)	3.857
C-H	C=CCC(C[CH]O)=NO + [H] (hydrogen atom)	4.062
C-O	[CH2]CC(CC=C)=NO + [OH] (hydroxyl radical)	4.165
C-C	C=CC[C]=NO + [CH2]CO	4.285
O-H	C=CCC(CC[O])=NO + [H] (hydrogen atom)	4.627
C-H	C=[C]CC(CCO)=NO + [H] (hydrogen atom)	4.684
C-H	[CH]=CCC(CCO)=NO + [H] (hydrogen atom)	4.853